Reaction thermochemistry (computed, isolated molecules, 298.15 K, machine-learned potential, ±0.05 eV)

| reaction | heat of reaction (eV) | Gibbs energy of reaction (eV) |
| --- | --- | --- |
| COc1c(O)cc(CCO)cc1NC(=O)C1CC2CCC2C1 + hydrogen, [H][H] ⇌ CCC1CCC(C(=O)Nc2cc(CCO)cc(O)c2OC)C1 | -1.362 | -1.058 |
| COc1c(O)cc(CCO)cc1NC(=O)C1CC2CCC2C1 + nitric acid, O[N+](=O)[O-] ⇌ COc1c(O)cc(CCO)c([N+](=O)[O-])c1NC(=O)C1CC2CCC2C1 + water, O | -0.999 | -0.865 |